**Enthalpies of isomers, computed (isolated molecules, 298.15 K, machine-learned potential, ±0.2 kcal/mol)**

C8H15BClN3O5S

isomer,enthalpy above the lowest of these (kcal/mol)
NC(=O)[C@@]12C[C@@H](S(N)(=O)=O)[C@@H]1[C@@H](Cl)CCN2B(O)O,0.2
NC(=O)[C@@]12C[C@@H](S(N)(=O)=O)[C@H]1[C@@H](Cl)CCN2B(O)O,22.6
NC(=O)[C@@]12C[C@@H](S(N)(=O)=O)[C@@H]1[C@H](Cl)CCN2B(O)O,0.0
NC(=O)[C@@]12C[C@@H](S(N)(=O)=O)[C@H]1[C@H](Cl)CCN2B(O)O,15.3

C11H20N2

isomer,enthalpy above the lowest of these (kcal/mol)
C1CN[C@@H]2CC[C@@H]3NCC[C@@H]3[C@H]2C1,0.0
C1CN[C@@H]2CC[C@@H]3NCC[C@H]3[C@H]2C1,8.3
C1CN[C@@H]2CC[C@@H]3NCC[C@H]3[C@@H]2C1,7.8
C1CN[C@@H]2CC[C@@H]3NCC[C@@H]3[C@@H]2C1,4.3

C10H15NO

isomer,enthalpy above the lowest of these (kcal/mol)
C#CC/C=C\[C@@H](OC=C)N(C)C,1.6
C#CC/C=C/[C@@H](OC=C)N(C)C,0.0

C11H18O3S

isomer,enthalpy above the lowest of these (kcal/mol)
C=C[C@@H](CC(C)=O)C[C@H](C=C)S(C)(=O)=O,1.0
C=C[C@@H](CC(C)=O)C[C@@H](C=C)S(C)(=O)=O,0.0